**Reaction enthalpies from bond strengths (calculated, isolated molecules, 298.15 K, bond dissociation enthalpies in kJ/mol, machine-learned potential, ±2 kJ/mol)**

CC#CCOC(=O)O + chlorine (ClCl) → CC#CC(Cl)OC(=O)O + hydrogen chloride (Cl); broken C-H in CC#CCOC(=O)O 367.3, Cl-Cl in chlorine (ClCl) 242.0; formed C-Cl in CC#CC(Cl)OC(=O)O 290.3, H-Cl in hydrogen chloride (Cl) 431.1; ΔH 609.3 - 721.4 = -112.1 kJ/mol

CC(=O)CCOC(=O)O + hydrogen ([H][H]) → 2-butanone (CCC(C)=O) + O=C(O)O; broken C-O in CC(=O)CCOC(=O)O 376.5, H-H in hydrogen ([H][H]) 435.4; formed C-H in 2-butanone (CCC(C)=O) 425.4, O-H in O=C(O)O 461.7; ΔH 811.9 - 887.1 = -75.2 kJ/mol